Geometry and vibrations of CC[C@H](N)CC(C)(C)c1cnc(C[C@H](CN)n2ncnn2)nn1, C14H25N9 (calculated, isolated molecules, Å, at the energy minimum)

48
CC[C@H](N)CC(C)(C)c1cnc(C[C@H](CN)n2ncnn2)nn1
H -3.0977 1.2656 4.7044
H 1.4190 1.1466 1.1286
C -1.2297 2.2685 0.5209
H 1.1855 -0.5166 -3.0859
H 3.6929 1.9384 -1.5266
H 1.8186 3.6017 -1.3776
N -2.5193 2.5341 0.2365
H -4.2036 -0.7343 3.8703
C -2.7451 -0.2051 2.4293
H 3.5748 -2.9363 -1.5795
H 2.7034 -0.7852 0.3825
H 2.0532 -3.8350 -1.5657
C 2.6897 1.6934 -1.8906
C 1.8345 -1.6845 -1.3487
H -3.8332 -1.3170 0.9327
C -0.7364 -1.4647 -1.2961
H -0.3861 2.8040 0.1230
H 2.7067 -3.1914 -0.0554
N -2.3587 0.9278 1.5908
C -2.9547 -1.4498 1.5617
C -3.9895 0.1352 3.2474
H 3.6332 -0.5326 -1.0885
H 0.9409 0.7486 -1.1168
N -1.8698 -1.4084 -0.6133
N -1.0934 1.2581 1.3718
H -3.8136 2.1461 3.5285
N -3.8992 1.3096 4.0898
C 1.9392 2.9659 -2.2521
C 2.5886 -2.9963 -1.1188
C 0.4786 -1.7600 -0.6716
C 1.6950 -1.4509 -2.8513
H 2.4670 3.5313 -3.0189
N -3.2252 1.6656 0.9252
H -0.7969 -1.2620 -2.3564
H -1.8871 -0.3627 3.0818
C 2.6187 -0.5373 -0.6767
H -3.1056 -2.3006 2.2251
C 1.9890 0.8644 -0.8174
H 0.9452 2.7306 -2.6366
H 1.1473 -2.2670 -3.3250
H 2.8982 1.7387 0.7872
N 1.9569 1.6392 0.4245
C -1.7593 -1.6791 0.6905
N 0.4860 -2.0986 0.6194
H -4.8324 0.2625 2.5697
H 2.8318 1.0785 -2.7809
H 2.6866 -1.4099 -3.3017
N -0.6442 -2.0690 1.3104

Vibrational wavenumbers, cm⁻¹: 27, 37, 43, 48, 61, 69, 82, 88, 106, 117, 136, 174, 185, 197, 216, 227, 230, 250, 277, 289, 309, 312, 326, 336, 343, 356, 361, 386, 413, 432, 445, 482, 499, 518, 553, 578, 620, 646, 657, 712, 724, 732, 782, 826, 838, 848, 862, 879, 887, 889, 928, 930, 956, 962, 983, 991, 1014, 1022, 1028, 1040, 1046, 1054, 1068, 1076, 1076, 1083, 1106, 1123, 1133, 1144, 1164, 1168, 1185, 1202, 1216, 1223, 1238, 1249, 1277, 1295, 1307, 1316, 1320, 1332, 1345, 1352, 1363, 1376, 1387, 1398, 1401, 1402, 1407, 1411, 1422, 1424, 1428, 1450, 1476, 1482, 1485, 1490, 1494, 1497, 1501, 1502, 1511, 1518, 1526, 1552, 1601, 1657, 1665, 3002, 3016, 3023, 3030, 3034, 3035, 3057, 3071, 3074, 3081, 3094, 3105, 3105, 3108, 3114, 3115, 3130, 3135, 3137, 3195, 3282, 3474, 3511, 3562, 3601
Zero-point energy: 1078.3 kJ/mol
Entropy at 298.15 K (vibrations below 60 cm^-1 counted as 60): 668.0 J/(mol K)
Rotational constants (GHz): 0.414, 0.189, 0.151